Isomers, computed (isolated molecules, 298.15 K)

C10H15ClSi (±0.5 kcal/mol):

isomer: relative enthalpy (kcal/mol)
- Cc1ccc([C@H](Cl)CC[SiH3])cc1: 29.5
- CC(C)[SiH2]Cc1ccc(Cl)cc1: 24.9
- C[Si](C)(C)c1ccc(CCl)cc1: 3.1
- C[Si](C)(C)c1cccc(CCl)c1: 3.0
- C[Si](C)(C)[C@H](Cl)c1ccccc1: 1.9
- Cc1ccc(Cl)c([Si](C)(C)C)c1: 0.0

C6H5NO3 (±0.5 kcal/mol):

- C=Cc1ccc([N+](=O)[O-])o1: 102.7
- O=NOc1ccc(O)cc1: 73.0
- O=[N+]([O-])c1cccc(O)c1: 71.7
- O=[N+]([O-])c1ccc(O)cc1: 70.8
- O=[N+]([O-])c1ccccc1O: 68.3
- NC(=O)c1ccc(C=O)o1: 16.9
- NC(=O)c1cocc1C=O: 16.1
- O=Cc1ccc(C(=O)O)[nH]1: 0.0

C15H21NO4 (±0.3 kcal/mol):

- C#CCO[C@]1(C(=O)O)CCC[C@H](C(=O)[C@H]2CCCN2)C1: 2.3
- C#CCO[C@]1(C(=O)O)CCC[C@H](C(=O)[C@@H]2CCCN2)C1: 1.0
- C#CCO[C@]1(C(=O)O)CCC[C@@H](C(=O)[C@@H]2CCCN2)C1: 0.2
- C#CCO[C@]1(C(=O)O)CCC[C@@H](C(=O)[C@H]2CCCN2)C1: 0.0

C3H5BrO (±0.15 kcal/mol):

- C[C@H]1O[C@H]1Br: 0.3
- C[C@H]1O[C@@H]1Br: 0.0

C11H25N4O2P (±0.3 kcal/mol):

- CN[C@H](N)[C@@H]1C[C@H](O[C@H](C)N)[C@@]1(C(N)=O)P(C)C: 2.1
- CN[C@H](N)[C@H]1C[C@H](O[C@@H](C)N)[C@@]1(C(N)=O)P(C)C: 1.7
- CN[C@H](N)[C@H]1C[C@H](O[C@H](C)N)[C@@]1(C(N)=O)P(C)C: 1.1
- CN[C@H](N)[C@H]1C[C@H](O[C@H](C)N)[C@]1(C(N)=O)P(C)C: 0.0

C10H11NOS (±0.2 kcal/mol):

- COc1ccc(/N=C\C=C/S)cc1: 5.1
- COc1ccc(/N=C\C=C\S)cc1: 3.9
- COc1ccc(/N=C/C=C/S)cc1: 1.2
- COc1ccc(/N=C/C=C\S)cc1: 0.0